Conformers (calculated, gas phase, atoms numbered as in the SMILES, hydrogens last, ±0.004 eV)

**CC(=O)CCOCOCN**

conformer: shape | ΔE (eV)
1: C1-C2-C4-C5 -178°; C2-C4-C5-O6 180°; C4-C5-O6-C7 -180°; C5-O6-C7-O8 67°; O6-C7-O8-C9 69° | 0.000
2: C1-C2-C4-C5 156°; C2-C4-C5-O6 -70°; C4-C5-O6-C7 162°; C5-O6-C7-O8 -174°; O6-C7-O8-C9 64° | 0.054
3: C1-C2-C4-C5 -177°; C2-C4-C5-O6 176°; C4-C5-O6-C7 86°; C5-O6-C7-O8 67°; O6-C7-O8-C9 67° | 0.055
4: C1-C2-C4-C5 48°; C2-C4-C5-O6 55°; C4-C5-O6-C7 -176°; C5-O6-C7-O8 176°; O6-C7-O8-C9 -65° | 0.088
5: C1-C2-C4-C5 174°; C2-C4-C5-O6 -177°; C4-C5-O6-C7 -89°; C5-O6-C7-O8 174°; O6-C7-O8-C9 -66° | 0.141

**CC(=O)CCOCOC[S@@](C)=O**

1: C1-C2-C4-C5 -52°; C2-C4-C5-O6 -49°; C4-C5-O6-C7 -87°; C5-O6-C7-O8 70°; O6-C7-O8-C9 74° | 0.000
2: C1-C2-C4-C5 -117°; C2-C4-C5-O6 60°; C4-C5-O6-C7 172°; C5-O6-C7-O8 -73°; O6-C7-O8-C9 -62° | 0.024
3: C1-C2-C4-C5 109°; C2-C4-C5-O6 -63°; C4-C5-O6-C7 174°; C5-O6-C7-O8 69°; O6-C7-O8-C9 71° | 0.037
4: C1-C2-C4-C5 -103°; C2-C4-C5-O6 179°; C4-C5-O6-C7 -178°; C5-O6-C7-O8 -68°; O6-C7-O8-C9 -72° | 0.059